Computed positions (Å), molecules relaxed and distorted. Atoms in the order of the SMILES, hydrogens last

C#CC=C=Cc1ccc(C(F)(F)F)cc1

66.9 kcal/mol higher:
22
positions
C -4.433 1.103 -2.807
C -3.245 1.161 -2.889
C -1.780 1.101 -3.052
C -1.126 0.171 -2.494
C -0.299 -0.642 -1.976
C 0.273 -0.434 -0.604
C 1.257 -1.450 -0.029
C 1.778 -1.427 1.151
C 1.347 -0.472 1.993
C 2.139 -0.298 3.267
F 1.215 0.401 4.195
F 3.095 0.469 3.388
F 2.489 -1.501 3.954
C 0.678 0.652 1.542
C -0.040 0.508 0.281
H -5.432 1.290 -2.728
H -1.431 2.003 -3.640
H 0.005 -1.424 -2.440
H 1.458 -2.318 -0.685
H 2.474 -2.184 1.462
H 0.264 1.439 2.170
H -0.728 1.264 -0.055

Relaxed:
22
positions
C -4.440 1.241 -2.785
C -3.238 1.203 -2.876
C -1.816 1.202 -3.002
C -1.045 0.284 -2.465
C -0.258 -0.610 -1.919
C 0.316 -0.503 -0.569
C 1.193 -1.490 -0.120
C 1.754 -1.418 1.148
C 1.435 -0.354 1.979
C 2.068 -0.237 3.333
F 1.226 0.284 4.234
F 3.145 0.562 3.307
F 2.474 -1.420 3.804
C 0.558 0.638 1.545
C 0.002 0.562 0.281
H -5.497 1.266 -2.697
H -1.363 2.006 -3.572
H -0.003 -1.494 -2.494
H 1.437 -2.321 -0.768
H 2.431 -2.188 1.489
H 0.308 1.459 2.201
H -0.685 1.327 -0.055

[SiH3]c1nccc(Oc2ccccc2)n1

Relaxed:
24
positions
Si -3.443 0.459 0.584
C -2.044 1.271 -0.386
N -2.319 2.330 -1.147
C -1.281 2.859 -1.820
C -0.002 2.357 -1.742
C 0.163 1.242 -0.914
O 1.406 0.730 -0.819
C 1.574 -0.425 -0.054
C 1.290 -1.659 -0.615
C 1.533 -2.806 0.129
C 2.056 -2.710 1.416
C 2.339 -1.462 1.958
C 2.098 -0.307 1.221
N -0.829 0.698 -0.243
H -3.035 0.346 1.996
H -4.662 1.273 0.463
H -3.675 -0.890 0.038
H -1.500 3.717 -2.440
H 0.829 2.780 -2.282
H 0.884 -1.711 -1.615
H 1.314 -3.775 -0.295
H 2.245 -3.605 1.990
H 2.746 -1.384 2.955
H 2.308 0.675 1.622

29.5 kcal/mol higher:
24
positions
Si -3.441 0.464 0.615
C -2.087 1.290 -0.378
N -2.340 2.302 -1.178
C -1.244 2.835 -1.763
C 0.013 2.421 -1.751
C 0.134 1.219 -0.915
O 1.450 0.725 -0.873
C 1.608 -0.427 -0.017
C 1.325 -1.697 -0.578
C 1.561 -2.866 0.113
C 2.018 -2.693 1.388
C 2.367 -1.495 1.904
C 2.128 -0.349 1.187
N -0.792 0.708 -0.312
H -3.072 0.331 2.019
H -4.667 1.260 0.373
H -3.672 -0.935 0.072
H -1.540 3.665 -2.413
H 0.848 2.872 -2.249
H 0.904 -1.740 -1.588
H 1.316 -3.758 -0.281
H 2.317 -3.579 1.968
H 2.691 -1.369 3.015
H 2.335 0.609 1.648